Calculated conformers (isolated molecules, atoms numbered as in the SMILES, hydrogens last, from a machine-learned potential, ±0.4 kJ/mol)

CC#C[C@H]1CC[C@H](c2cccs2)CC1:

conformer: shape | relative energy (kJ/mol)
1: C6-C7-C8-C9 118°; C3 on C4 equatorial; C8 on C7 equatorial | 0.00
2: C6-C7-C8-C9 112° | 26.97
3: C6-C7-C8-C9 -89° | 28.47

propynylcyclohexane (CC#CC1CCCCC1):

conformer: shape; relative energy (kJ/mol)
1: C3 on C4 axial; 0.00
2: differs in other angles; 25.13
3: differs in other angles; 25.14

CC(=O)[C@H]1CC[C@@H](Br)CC1:

conformer: shape | relative energy (kJ/mol)
1: C1-C2-C4-C5 -174°; C2 on C4 axial; Br8 on C7 equatorial | 0.00
2: C1-C2-C4-C5 67° | 21.18
3: C1-C2-C4-C5 151° | 23.13
4: C1-C2-C4-C5 150° | 23.64

CC(=O)[C@H]1CC[C@@H](C(F)F)CC1:

1: C1-C2-C4-C5 51°; C6-C7-C8-F9 -59°; C2 on C4 axial; C8 on C7 equatorial | 0.00
2: C1-C2-C4-C5 -174°; C6-C7-C8-F9 -176°; C2 on C4 axial; C8 on C7 equatorial | 1.44
3: C1-C2-C4-C5 86°; C6-C7-C8-F9 -175°; C2 on C4 equatorial; C8 on C7 axial | 5.03
4: C1-C2-C4-C5 -46°; C6-C7-C8-F9 67°; C2 on C4 equatorial; C8 on C7 axial | 10.86
5: C1-C2-C4-C5 176°; C6-C7-C8-F9 -57°; C2 on C4 equatorial; C8 on C7 axial | 10.96